# Geometry, computed (gas phase, Å, at the energy minimum)

11
C3H2F3N3
N 1.1451 -0.6407 0.0041
N -0.0495 -0.0193 0.1581
C -0.4260 0.5706 -1.0029
N 0.4846 0.3595 -1.9200
H -1.3432 1.1202 -1.1106
F 0.0216 0.4701 2.3674
F -1.0083 -1.3044 1.7579
C 1.4197 -0.3824 -1.2564
H 2.3230 -0.7390 -1.7176
C -0.7193 -0.0625 1.4133
F -1.8477 0.6279 1.3068

Structure: FC(F)(F)n1cncn1